# Enthalpies of isomers (computed, gas phase, 298.15 K)

## C9H7N3O2 (±0.2 kcal/mol)

isomer: enthalpy above the lowest of these (kcal/mol)
C#CCC(=O)c1ccnc(/C=N/O)n1: 0.0
C#CCC(=O)c1ccnc(/C=N\O)n1: 0.2

## C13H25P (±0.2 kcal/mol)

CC[C@@]12CC[C@@H](P(C)C)[C@@H]1C[C@H](C)C2: 0.0
CC[C@@]12CC[C@H](P(C)C)[C@@H]1C[C@@H](C)C2: 0.1
CC[C@@]12CC[C@@H](P(C)C)[C@H]1C[C@H](C)C2: 11.7
CC[C@@]12CC[C@@H](P(C)C)[C@H]1C[C@@H](C)C2: 12.3

## C11H18O3S (±0.2 kcal/mol)

COC(=O)[C@@H]1[C@@H](CO)CC[C@@H]2CCS[C@H]21: 0.0
COC(=O)[C@@H]1[C@@H](CO)CC[C@@H]2CCS[C@@H]21: 1.5
COC(=O)[C@@H]1[C@H](CO)CC[C@@H]2CCS[C@H]21: 2.3
COC(=O)[C@@H]1[C@@H](CO)CC[C@H]2CCS[C@@H]21: 4.1

## C17H21N3O (±0.3 kcal/mol)

CC[C@@H]1[C@@H]2[C@@H](NC(=O)c3ccccc3)CC[C@@H]2N[C@H]1C#N: 0.0
CC[C@@H]1[C@@H]2[C@H](CC[C@H]2NC(=O)c2ccccc2)N[C@H]1C#N: 8.0
CC[C@@H]1[C@H]2[C@@H](NC(=O)c3ccccc3)CC[C@@H]2N[C@@H]1C#N: 9.2

## C7H15NS (±0.19 kcal/mol)

CC(C)/C=C/N(C)CS: 0.0
CC(C)/C=C\N(C)CS: 3.3

## C5H10N2O3S (±0.5 kcal/mol)

NC(=O)C1(S(N)(=O)=O)CCC1: 0.0
NCO/N=C/[C@@]1(O)CSCO1: 46.5
O=[N+]([O-])[C@@H]1SCCCN1CO: 69.0

## C13H23N5OSSi (±0.3 kcal/mol)

Cc1cncc(NC(=O)[C@@]2(NN)CCS[C@H]2[Si](C)(C)C)n1: 0.0
Cc1cncc(NC(=O)[C@@]2(NN)CCS[C@@H]2[Si](C)(C)C)n1: 1.1

## C12H16ClN3O3 (±0.8 kcal/mol)

O=C(O)[C@@]1(Nc2cccnn2)CC[C@H](Cl)C[C@@H](O)C1: 0.0
O=C(O)N(c1ccccn1)[C@@H]1CC[C@@H](Cl)[C@H](NO)C1: 2.9
CO[C@@H]1CC[C@@]2(Cl)CC[C@@H](C(=O)c3cn[nH]n3)[C@@]12O: 18.1
C[C@@]1(OC[C@H](Cl)CCO)CC[C@H](C#N)c2nnoc21: 43.1